Bond strengths (calculated, isolated molecules, 298.15 K, from a machine-learned potential, ±0.6 kcal/mol):

**O=Cc1cccnc1OC(F)(F)F**

bond	radicals formed	bond dissociation enthalpy (kcal/mol)
C-O	[O]c1ncccc1C=O + F[C](F)F	86.0
C-H	O=[C]c1cccnc1OC(F)(F)F + hydrogen atom, [H]	92.4
C-C	formyl radical, [CH]=O + FC(F)(F)Oc1[c]cccn1	99.1
C-O	O=Cc1[c]nccc1 + [O]C(F)(F)F	108.2
C-H	O=Cc1cc[c]nc1OC(F)(F)F + hydrogen atom, [H]	109.1
C-H	O=Cc1c[c]cnc1OC(F)(F)F + hydrogen atom, [H]	115.0
C-H	O=Cc1[c]ccnc1OC(F)(F)F + hydrogen atom, [H]	115.3
C-F	O=Cc1cccnc1O[C](F)F + fluorine atom, [F]	126.5

**CC(N)CN**

bond	radicals formed	bond dissociation enthalpy (kcal/mol)
C-C	C[CH]N + [CH2]N	76.8
C-C	methyl radical, [CH3] + N[CH]CN	82.4
C-N	[CH2]C(C)N + amino radical, [NH2]	87.4
C-N	C[CH]CN + amino radical, [NH2]	87.8
C-H	C[C](N)CN + hydrogen atom, [H]	90.3
C-H	CC(N)[CH]N + hydrogen atom, [H]	92.1
N-H	CC(N)C[NH] + hydrogen atom, [H]	99.4
N-H	CC([NH])CN + hydrogen atom, [H]	100.6
C-H	[CH2]C(N)CN + hydrogen atom, [H]	102.0

**CC(C)C1CC(S(C)(=O)=O)CO1**

bond	radicals formed	bond dissociation enthalpy (kcal/mol)
C-S	CC(C)C1C[CH]CO1 + C[S](=O)=O	71.1
C-S	CC(C)C1CC([S](=O)=O)CO1 + methyl radical, [CH3]	72.2
C-C	isopropyl radical, C[CH]C + CS(=O)(=O)C1C[CH]OC1	85.6
C-C	methyl radical, [CH3] + C[CH]C1CC(S(C)(=O)=O)CO1	89.7
C-H	CC(C)C1CC(S(C)(=O)=O)[CH]O1 + hydrogen atom, [H]	92.3
C-H	CC(C)[C]1CC(S(C)(=O)=O)CO1 + hydrogen atom, [H]	94.2
C-H	CC(C)C1[CH]C(S(C)(=O)=O)CO1 + hydrogen atom, [H]	97.7
C-H	C[C](C)C1CC(S(C)(=O)=O)CO1 + hydrogen atom, [H]	98.0
C-H	CC(C)C1C[C](S(C)(=O)=O)CO1 + hydrogen atom, [H]	98.5
C-H	[CH2]C(C)C1CC(S(C)(=O)=O)CO1 + hydrogen atom, [H]	102.3
C-H	[CH2]S(=O)(=O)C1COC(C(C)C)C1 + hydrogen atom, [H]	103.9

**O=C(NC1CCCS1)c1ncns1**

bond	radicals formed	bond dissociation enthalpy (kcal/mol)
C-H	O=C(N[C]1CCCS1)c1ncns1 + hydrogen atom, [H]	89.9
C-H	O=C(NC1CC[CH]S1)c1ncns1 + hydrogen atom, [H]	92.7
C-N	[NH]C(=O)c1ncns1 + [CH]1CCCS1	94.7
C-H	O=C(NC1C[CH]CS1)c1ncns1 + hydrogen atom, [H]	99.2
C-H	O=C(NC1[CH]CCS1)c1ncns1 + hydrogen atom, [H]	99.9
C-N	O=[C]c1ncns1 + [NH]C1CCCS1	101.7
C-C	O=[C]NC1CCCS1 + [c]1ncns1	103.4
N-H	O=C([N]C1CCCS1)c1ncns1 + hydrogen atom, [H]	111.1
C-H	O=C(NC1CCCS1)c1n[c]ns1 + hydrogen atom, [H]	114.0

**O=Cc1ccc2ccc(O)cc2n1**

bond	radicals formed	bond dissociation enthalpy (kcal/mol)
O-H	[O]c1ccc2ccc(C=O)nc2c1 + hydrogen atom, [H]	88.6
C-C	formyl radical, [CH]=O + Oc1ccc2cc[c]nc2c1	93.2
C-H	O=[C]c1ccc2ccc(O)cc2n1 + hydrogen atom, [H]	93.4
C-O	O=Cc1ccc2cc[c]cc2n1 + hydroxyl radical, [OH]	112.6
C-H	O=Cc1c[c]c2ccc(O)cc2n1 + hydrogen atom, [H]	112.6
C-H	O=Cc1ccc2[c]cc(O)cc2n1 + hydrogen atom, [H]	113.3
C-H	O=Cc1ccc2c[c]c(O)cc2n1 + hydrogen atom, [H]	114.4
C-H	O=Cc1[c]cc2ccc(O)cc2n1 + hydrogen atom, [H]	115.6
C-H	O=Cc1ccc2ccc(O)[c]c2n1 + hydrogen atom, [H]	116.0

**CP(C)C=CC=CC(C)(C)C**

bond	radicals formed	bond dissociation enthalpy (kcal/mol)
C-C	C[C](C)C=CC=CP(C)C + methyl radical, [CH3]	67.6
C-P	methyl radical, [CH3] + C[P]C=CC=CC(C)(C)C	68.0
C-P	C[P]C + [CH]=CC=CC(C)(C)C	85.8
C-H	[CH2]P(C)C=CC=CC(C)(C)C + hydrogen atom, [H]	97.7
C-C	[CH]=CC=CP(C)C + tert-butyl radical, C[C](C)C	99.3
C-H	CP(C)C=C[C]=CC(C)(C)C + hydrogen atom, [H]	100.3
C-H	CP(C)C=[C]C=CC(C)(C)C + hydrogen atom, [H]	101.6
C-H	[CH2]C(C)(C)C=CC=CP(C)C + hydrogen atom, [H]	102.2
C-H	CP(C)[C]=CC=CC(C)(C)C + hydrogen atom, [H]	102.5
C-H	CP(C)C=CC=[C]C(C)(C)C + hydrogen atom, [H]	108.9
C-C	[CH]=CP(C)C + [CH]=CC(C)(C)C	115.3